Electron affinities of radicals (computed, gas phase, 298.15 K, from a machine-learned potential, ±0.6 kcal/mol)

{"radical": "CC[CH]C(=O)Oc1ccccc1", "anion": "CC[CH-]C(=O)Oc1ccccc1", "electron_affinity_kcal_per_mol": 46.6}
{"radical": "[CH2]C(=O)OCC(=O)OCc1ccncc1", "anion": "[CH2-]C(=O)OCC(=O)OCc1ccncc1", "electron_affinity_kcal_per_mol": 52.7}
{"radical": "CC(=O)O[CH]C(=O)OCc1ccncc1", "anion": "CC(=O)O[CH-]C(=O)OCc1ccncc1", "electron_affinity_kcal_per_mol": 51.1}